Computed bond lengths and angles (gas phase, atoms numbered as in the SMILES, hydrogens last)

NC[C@@]1(/C=N\O)SCO[C@@H](C(N)=O)[C@@H]1B(O)OC(=O)O:

bond	length (Å)
N1-C2	1.458
C2-C3	1.534
C3-C4	1.519
C4=N5	1.276
N5-O6	1.408
C3-S7	1.854
S7-C8	1.809
C8-O9	1.410
O9-C10	1.424
C10-C11	1.523
C11-N12	1.343
C11=O13	1.223
C10-C14	1.530
C14-B15	1.589
B15-O16	1.339
B15-O17	1.414
O17-C18	1.319
C18=O19	1.210
C18-O20	1.333
C14-C3	1.541

angle	value (degrees)
N1-C2-C3	109.5
C2-C3-C4	114.6
C2-C3-S7	105.2
C2-C3-C14	110.9
C4-C3-S7	106.0
C4-C3-C14	110.5
S7-C3-C14	109.4
C3-C4-N5	131.1
C4-N5-O6	113.3
C3-S7-C8	98.4
S7-C8-O9	112.3
C8-O9-C10	112.5
O9-C10-C11	112.2
O9-C10-C14	115.8

COC(=O)[C@@]12C[C@@H](CN)O[C@@H]1C[C@H](C[C@@H](O)C#N)CN2:

bond	length (Å)
C1-O2	1.434
O2-C3	1.339
C3=O4	1.206
C3-C5	1.525
C5-C6	1.531
C6-C7	1.526
C7-C8	1.516
C8-N9	1.459
C7-O10	1.437
O10-C11	1.429
C11-C12	1.514
C12-C13	1.530
C13-C14	1.531
C14-C15	1.522
C15-O16	1.416
C15-C17	1.478
C17#N18	1.156
C13-C19	1.525
C19-N20	1.462
C11-C5	1.534
N20-C5	1.452

angle	value (degrees)
C1-O2-C3	114.5
O2-C3-O4	123.4
O2-C3-C5	113.1
O4-C3-C5	123.4
C3-C5-C6	110.9
C3-C5-C11	114.6
C3-C5-N20	111.5
C6-C5-C11	99.9
C6-C5-N20	109.0
C11-C5-N20	110.3
C5-C6-C7	102.2
C6-C7-C8	114.5
C6-C7-O10	105.8
C8-C7-O10	108.8

COC(=O)[C@@]12C[C@@H](CN)O[C@@H]1C[C@H](C[C@H](O)C#N)CN2:

bond	length (Å)
C1-O2	1.433
O2-C3	1.337
C3=O4	1.206
C3-C5	1.527
C5-C6	1.545
C6-C7	1.529
C7-C8	1.514
C8-N9	1.458
C7-O10	1.426
O10-C11	1.416
C11-C12	1.521
C12-C13	1.535
C13-C14	1.525
C14-C15	1.520
C15-O16	1.413
C15-C17	1.480
C17#N18	1.157
C13-C19	1.537
C19-N20	1.462
C11-C5	1.553
N20-C5	1.454

angle	value (degrees)
C1-O2-C3	114.7
O2-C3-O4	123.7
O2-C3-C5	112.4
O4-C3-C5	123.8
C3-C5-C6	108.1
C3-C5-C11	112.5
C3-C5-N20	110.6
C6-C5-C11	103.5
C6-C5-N20	112.1
C11-C5-N20	109.9
C5-C6-C7	104.7
C6-C7-C8	115.1
C6-C7-O10	105.1
C8-C7-O10	107.5

COC(=O)[C@@]12C[C@@H](CN)O[C@H]1C[C@@H](C[C@@H](O)C#N)CN2:

bond	length (Å)
C1-O2	1.431
O2-C3	1.344
C3=O4	1.205
C3-C5	1.534
C5-C6	1.531
C6-C7	1.552
C7-C8	1.512
C8-N9	1.458
C7-O10	1.440
O10-C11	1.411
C11-C12	1.506
C12-C13	1.540
C13-C14	1.524
C14-C15	1.521
C15-O16	1.414
C15-C17	1.479
C17#N18	1.157
C13-C19	1.533
C19-N20	1.468
C11-C5	1.521
N20-C5	1.455

angle	value (degrees)
C1-O2-C3	114.4
O2-C3-O4	122.9
O2-C3-C5	109.2
O4-C3-C5	127.9
C3-C5-C6	109.4
C3-C5-C11	113.4
C3-C5-N20	110.7
C6-C5-C11	99.3
C6-C5-N20	116.6
C11-C5-N20	107.1
C5-C6-C7	103.1
C6-C7-C8	114.8
C6-C7-O10	106.5
C8-C7-O10	107.9